## Conformers (calculated, isolated molecules, atoms numbered as in the SMILES, hydrogens last, ±0.004 eV)

### CC(=O)N[C@H]1SC[C@H]2C[C@H](Cl)C[C@@H]2[C@H](C(N)=O)[C@H]1C

conformer	shape	energy above the lowest (eV)
1	C1-C2-N4-C5 -175°; C2-N4-C5-S6 159°; C13-C14-C15-N16 -128°; C14-C15-N16-H35 -178°; hydrogen bond N16-H···O3 1.93 Å	0.000
2	C1-C2-N4-C5 -175°; C2-N4-C5-S6 156°; C13-C14-C15-N16 -148°; C14-C15-N16-H35 -179°; hydrogen bond N16-H···O3 2.03 Å	0.069
3	C1-C2-N4-C5 -171°; C2-N4-C5-S6 123°; C13-C14-C15-N16 108°; C14-C15-N16-H35 179°	0.128
4	C1-C2-N4-C5 -173°; C2-N4-C5-S6 160°; C13-C14-C15-N16 123°; C14-C15-N16-H35 10°	0.195

### CC(=O)N[C@H]1SC[C@H]2C[C@@H](Cl)C[C@H]2[C@H](C(N)=O)[C@H]1C

conformer	shape	energy above the lowest (eV)
1	C1-C2-N4-C5 -173°; C2-N4-C5-S6 96°; C13-C14-C15-N16 108°; C14-C15-N16-H35 -17°	0.000
2	C1-C2-N4-C5 -179°; C2-N4-C5-S6 157°; C13-C14-C15-N16 -71°; C14-C15-N16-H35 -17°; hydrogen bond N16-H···O3 2.26 Å	0.020
3	C1-C2-N4-C5 -171°; C2-N4-C5-S6 -171°; C13-C14-C15-N16 144°; C14-C15-N16-H35 20°; hydrogen bond N16-H···O3 1.94 Å	0.052
4	C1-C2-N4-C5 -172°; C2-N4-C5-S6 -172°; C13-C14-C15-N16 144°; C14-C15-N16-H35 170°; hydrogen bond N16-H···O3 1.95 Å	0.065
5	C1-C2-N4-C5 -175°; C2-N4-C5-S6 -174°; C13-C14-C15-N16 147°; C14-C15-N16-H35 18°; hydrogen bond N16-H···O3 1.93 Å	0.066

### CC(=O)N[C@H]1SCC[C@H]1/C=N/c1nsc(Br)n1

conformer	shape	energy above the lowest (eV)
1	C1-C2-N4-C5 174°; C2-N4-C5-S6 161°; C8-C9-C10-N11 27°; C10-N11-C12-N13 -150°	0.000
2	C1-C2-N4-C5 -171°; C2-N4-C5-S6 152°; C8-C9-C10-N11 -112°; C10-N11-C12-N13 171°	0.090
3	C1-C2-N4-C5 -170°; C2-N4-C5-S6 151°; C8-C9-C10-N11 -109°; C10-N11-C12-N13 -37°	0.109
4	C1-C2-N4-C5 179°; C2-N4-C5-S6 170°; C8-C9-C10-N11 8°; C10-N11-C12-N13 167°	0.111

### CC(=O)N[C@H]1SCC[C@H]1/C=N\c1nsc(Br)n1

conformer	shape	energy above the lowest (eV)
1	C1-C2-N4-C5 -177°; C2-N4-C5-S6 158°; C8-C9-C10-N11 -145°; C10-N11-C12-N13 64°	0.000
2	C1-C2-N4-C5 -177°; C2-N4-C5-S6 156°; C8-C9-C10-N11 -152°; C10-N11-C12-N13 -128°	0.028
3	C1-C2-N4-C5 172°; C2-N4-C5-S6 152°; C8-C9-C10-N11 21°; C10-N11-C12-N13 -99°	0.038
4	C1-C2-N4-C5 173°; C2-N4-C5-S6 151°; C8-C9-C10-N11 23°; C10-N11-C12-N13 85°	0.039
5	C1-C2-N4-C5 -167°; C2-N4-C5-S6 145°; C8-C9-C10-N11 -100°; C10-N11-C12-N13 -118°	0.064

### CC(=O)N[C@H]1SCC[C@H]1S(=O)(=O)CCO

conformer	shape	energy above the lowest (eV)
1	C1-C2-N4-C5 172°; C2-N4-C5-S6 137°; C8-C9-S10-O11 89°; C9-S10-C13-C14 -79°; S10-C13-C14-O15 75°; hydrogen bond O15-H···O3 1.77 Å	0.000
2	C1-C2-N4-C5 173°; C2-N4-C5-S6 144°; C8-C9-S10-O11 69°; C9-S10-C13-C14 72°; S10-C13-C14-O15 70°; hydrogen bond O15-H···O12 2.03 Å	0.023
3	C1-C2-N4-C5 179°; C2-N4-C5-S6 139°; C8-C9-S10-O11 66°; C9-S10-C13-C14 72°; S10-C13-C14-O15 -71°	0.063
4	C1-C2-N4-C5 175°; C2-N4-C5-S6 75°; C8-C9-S10-O11 178°; C9-S10-C13-C14 -74°; S10-C13-C14-O15 74°; hydrogen bond N4-H···O12 2.14 Å	0.168
5	C1-C2-N4-C5 172°; C2-N4-C5-S6 147°; C8-C9-S10-O11 72°; C9-S10-C13-C14 -177°; S10-C13-C14-O15 -172°	0.173

### CC(=O)N[C@H]1c2cccc(C=O)c2CN[C@H]1C(C)C

conformer	shape	energy above the lowest (eV)
1	C1-C2-N4-C5 -174°; C2-N4-C5-C6 95°; C9-C10-C11-O12 2°; N15-C16-C17-C18 -69°	0.000
2	C1-C2-N4-C5 -177°; C2-N4-C5-C6 92°; C9-C10-C11-O12 -175°; N15-C16-C17-C18 175°	0.013
3	C1-C2-N4-C5 -174°; C2-N4-C5-C6 103°; C9-C10-C11-O12 -175°; N15-C16-C17-C18 -61°	0.069
4	C1-C2-N4-C5 -174°; C2-N4-C5-C6 107°; C9-C10-C11-O12 3°; N15-C16-C17-C18 -60°	0.128
5	C1-C2-N4-C5 -173°; C2-N4-C5-C6 102°; C9-C10-C11-O12 -175°; N15-C16-C17-C18 40°	0.164